Reaction enthalpies from bond strengths, calculated (isolated molecules, 298.15 K, bond dissociation enthalpies in kJ/mol, machine-learned potential, ±2 kJ/mol)

CC#CC=C=CCS(C)=O + BrBr (bromine) → CS(=O)CBr + CC#CC=C=CBr: ΔH 3.5 kJ/mol
  broken: C-C in CC#CC=C=CCS(C)=O 313.0, Br-Br in BrBr (bromine) 192.5
  formed: C-Br in CS(=O)CBr 285.2, C-Br in CC#CC=C=CBr 216.8